## Enthalpies of isomers of C6H9F3O3, computed (gas phase, 298.15 K, ±2 kJ/mol)

isomer,relative enthalpy (kJ/mol)
CO[C@@H]1OCC[C@H]1OC(F)(F)F,90.2
FC(F)(F)OCO[C@@H]1CCCO1,70.9
CC(=O)CCOCOC(F)(F)F,63.4
CCCOC(=O)[C@@H](O)C(F)(F)F,12.1
CC[C@@H](O)C(=O)OCC(F)(F)F,8.2
CCCOC(=O)OCC(F)(F)F,0.0